Computed proton affinities (isolated molecules, 298.15 K, from a machine-learned potential, ±0.6 kcal/mol)

C=CCC(=C=O)C(=O)OC:

ion formed: atom, proton affinity (kcal/mol)
- C=CCC(=C=O)C(=[OH+])OC: O, 207.4
- C=CCC(=C=[OH+])C(=O)OC: O, 160.8

c1cc2c(cc1COC1CCCCN1)SCCC2:

- c1cc2c(cc1COC1CCCC[NH2+]1)SCCC2: N, 237.3
- c1cc2c(cc1COC1CCCCN1)[SH+]CCC2: S, 205.7

CC(O)(C#N)c1ccc(F)cc1:

- CC(O)(C#[NH+])c1ccc(F)cc1: N, 188.9

CC(C)(C)C1CCCC(C(=O)O)O1:

- CC(C)(C)C1CCCC(C(=O)O)[OH+]1: O, 204.3
- CC(C)(C)C1CCCC(C(O)=[OH+])O1: O, 202.9
- CC(C)(C)C1CCCC(C(=O)[OH2+])O1: O, 183.9